# Computed bonds broken and formed (gas phase, 298.15 K, bond dissociation enthalpies in kJ/mol, ±2 kJ/mol)

O=C1CC(Cl)C(=O)N1 + Cl -> ClCl + O=C1CCC(=O)N1
Broken: Cl-C in O=C1CC(Cl)C(=O)N1 310.0, Cl-H in Cl 431.1
Formed: Cl-Cl in ClCl 242.0, C-H in O=C1CCC(=O)N1 397.3
ΔH = 741.1 - 639.3 = 101.8 kJ/mol